Calculated reaction thermochemistry (gas phase, 298.15 K, machine-learned potential, ±3 kJ/mol)

| reaction | type | ΔH (kJ/mol) |
| --- | --- | --- |
| COC(=O)Nc1cnnn1CSc1ccc(N)c([N+](=O)[O-])n1 + nitric acid, O[N+](=O)[O-] = COC(=O)Nc1cnnn1CSc1cc([N+](=O)[O-])c(N)c([N+](=O)[O-])n1 + water, O | nitration of the aromatic ring with nitric acid | -86 |
| COC(=O)Nc1cnnn1CSc1ccc(N)c([N+](=O)[O-])n1 + chlorine, ClCl = COC(=O)Nc1cnnn1CSc1nc([N+](=O)[O-])c(N)cc1Cl + hydrogen chloride, Cl | chlorination of the aromatic ring | -102 |
| COC(=O)Nc1nsc(C#N)n1 + water, O = methanol, CO + N#Cc1nc(NC(=O)O)ns1 | hydrolysis of the C(=O)-O bond | 16 |
| COC(=O)Nc1nsc(C#N)n1 + chlorine, ClCl = N#Cc1nc(NC(=O)OCCl)ns1 + hydrogen chloride, Cl | chlorination of a saturated carbon | -112 |
| COC(=O)OB(O)c1ncc(O)nn1 + chlorine, ClCl = O=C(OCCl)OB(O)c1ncc(O)nn1 + hydrogen chloride, Cl | chlorination of a saturated carbon | -111 |
| COC(=O)OB(O)c1ncc(O)nn1 + water, O = methanol, CO + O=C(O)OB(O)c1ncc(O)nn1 | hydrolysis of the C(=O)-O bond | 26 |